Isomers of C6H10BNO3S, calculated (isolated molecules, 298.15 K, ±2 kJ/mol):

| isomer | ΔH relative to the lowest isomer listed (kJ/mol) |
| --- | --- |
| C=C[C@@H](S/C=C\B(O)O)C(N)=O | 73 |
| N[C@@](O)(CB(O)O)c1cccs1 | 0 |